## Deprotonation enthalpies of C#CCCC(=O)C(=O)CP(C)C (computed, gas phase, 298.15 K, ±0.02 eV)

ion formed: atom, deprotonation enthalpy (eV)
C#CCCC(=O)C(=O)[CH-]P(C)C: C, 14.813
C#CC[CH-]C(=O)C(=O)CP(C)C: C, 15.077
[C-]#CCCC(=O)C(=O)CP(C)C: C, 15.912